Calculated positions (Å), a relaxed molecule. Atoms in the order of the SMILES, hydrogens last

CC#C/C=N/OC(=O)CC(C)=O

Bonds of each atom but hydrogen, with their lengths:
C1: C2 1.457, H13 1.089, H14 1.088, H15 1.087
C2: C1 1.457, C3 1.208
C3: C2 1.208, C4 1.420
C4: C3 1.420, N5 1.281, H16 1.085
N5: C4 1.281, O6 1.404
O6: N5 1.404, C7 1.374
C7: O6 1.374, O8 1.193, C9 1.504
O8: C7 1.193
C9: C7 1.504, C10 1.522, H17 1.090, H18 1.087
C10: C9 1.522, C11 1.501, O12 1.209
C11: C10 1.501, H19 1.090, H20 1.091, H21 1.086
O12: C10 1.209

Double bonds: C4=N5, C7=O8, C10=O12
Triple bond: C2#C3

atom  x (Å)   y (Å)   z (Å)
C1    0.353   0.581   4.368
C2    0.761   0.076   3.064
C3    1.090   -0.340  1.979
C4    1.557   -0.841  0.735
N5    0.773   -0.839  -0.278
O6    1.453   -1.386  -1.378
C7    0.725   -1.341  -2.542
O8    1.222   -1.804  -3.523
C9    -0.644  -0.723  -2.462
C10   -0.584  0.753   -2.097
C11   -1.791  1.308   -1.399
O12   0.380   1.423   -2.385
H13   1.044   1.349   4.711
H14   0.345   -0.223  5.101
H15   -0.644  1.012   4.318
H16   2.572   -1.216  0.649
H17   -1.087  -0.816  -3.454
H18   -1.262  -1.261  -1.747
H19   -2.697  1.057   -1.950
H20   -1.864  0.844   -0.414
H21   -1.699  2.385   -1.295